Distorted molecules: computed positions (Å), displacements from the relaxed shape (Å), forces (eV/Å, ±0.009) and work on the way back, half of force times distance (eV); atoms in the order of the SMILES, hydrogens last

**C[S@@](=O)C1=CCC[C@@H]1[N+](=O)[O-]**

atom  x (Å)   y (Å)   z (Å)   dx (Å)  dy (Å)  dz (Å)  Fx (eV/Å)  Fy (eV/Å)  Fz (eV/Å)  work (eV)
C1    1.825   2.099   -0.658  -0.066  0.113   -0.028  0.530      -6.816     -3.953     0.347
S2    2.053   0.457   0.240   -0.091  0.048   0.041   -3.472     -2.295     -14.528    0.195
O3    2.538   0.727   1.433   -0.074  0.018   -0.136  5.037      2.865      13.162     1.056
C4    0.362   -0.075  0.474   -0.064  -0.060  0.121   9.835      5.600      -36.312    2.680
C5    0.150   -0.201  1.488   0.280   0.095   -0.045  -13.755    -6.605     34.826     3.023
C6    -1.540  -0.695  1.318   0.006   0.078   -0.067  1.603      -4.528     4.629      0.327
C7    -1.917  -0.494  0.021   -0.049  -0.026  0.109   0.376      1.896      -8.641     0.505
C8    -0.692  -0.413  -0.983  -0.171  -0.132  -0.197  -1.243     6.941      7.668      1.107
N9    -0.187  -1.536  -1.439  -0.130  -0.003  0.062   4.339      -1.611     -4.592     0.422
O10   0.569   -1.374  -2.429  -0.148  -0.007  0.002   -0.467     -0.321     -0.091     -0.036
O11   -0.263  -2.552  -0.843  0.180   0.058   0.239   -1.053     -2.724     1.584      -0.016
H12   1.359   2.700   -0.059  0.099   0.087   -0.055  -2.773     3.835      3.038      0.054
H13   1.348   1.728   -1.631  -0.100  -0.084  -0.022  0.262      1.151      1.318      0.076
H14   2.827   2.247   -0.873  -0.050  -0.182  -0.128  1.794      1.093      -0.283     0.126
H15   0.506   -0.216  2.526   0.102   -0.002  0.057   0.082      0.379      -1.070     0.027
H16   -1.736  -1.814  1.549   -0.137  0.029   -0.048  1.073      1.649      0.247      0.056
H17   -2.211  -0.173  1.889   0.016   0.097   -0.180  -1.070     1.388      2.271      0.146
H18   -2.583  -0.978  -0.652  -0.120  0.261   -0.082  -0.913     -3.010     0.636      0.364
H19   -2.509  0.344   -0.252  -0.104  -0.133  -0.091  0.272      2.416      0.893      0.215
H20   -0.524  0.563   -1.468  -0.006  0.087   0.097   -0.458     -1.306     -0.800     0.094

Sum of the work: 10.768 eV. Energy above the relaxed shape: 10.371 eV

**C=C(C)CC=C=CC(C)=O**

atom  x (Å)   y (Å)   z (Å)   dx (Å)  dy (Å)  dz (Å)  Fx (eV/Å)  Fy (eV/Å)  Fz (eV/Å)  work (eV)
C1    3.322   -0.677  0.134   -0.026  0.031   0.015   5.609      -0.850     -1.079     0.094
C2    2.119   -0.384  0.401   0.048   0.035   0.028   -5.048     -0.018     -0.020     0.122
C3    1.142   -1.422  0.908   0.031   0.005   -0.021  -0.345     0.179      0.718      0.012
C4    1.489   0.943   0.065   -0.022  -0.011  -0.036  1.201      0.944      1.269      0.041
C5    0.455   0.941   -1.003  -0.026  0.012   0.000   1.538      -0.969     -0.838     0.026
C6    -0.770  1.294   -0.856  -0.008  -0.009  0.001   1.497      -0.312     -0.066     0.005
C7    -1.967  1.660   -0.676  0.044   -0.017  0.022   -4.199     2.004      0.147      0.108
C8    -3.104  0.760   -0.265  -0.011  0.011   0.016   2.071      -1.268     -0.191     0.020
C9    -2.743  -0.692  0.031   -0.014  -0.009  0.019   -0.556     0.488      -0.778     0.006
O10   -4.221  1.164   -0.192  0.010   0.005   -0.017  -1.459     0.755      0.092      0.006
H11   3.757   -1.676  0.304   0.009   0.018   -0.004  -0.427     0.568      0.034      -0.003
H12   4.062   0.056   -0.265  0.040   0.020   0.018   -0.808     -0.497     0.286      0.019
H13   0.284   -1.593  0.233   0.007   -0.007  -0.012  0.472      0.217      0.191      0.000
H14   0.728   -1.068  1.873   0.040   0.006   0.002   -0.008     -0.128     -0.424     0.001
H15   1.612   -2.381  1.124   0.011   0.001   0.019   0.111      0.057      -0.190     0.001
H16   1.066   1.347   0.987   0.018   -0.009  -0.018  -0.256     -0.001     -0.002     0.002
H17   2.327   1.630   -0.154  0.005   0.005   0.032   -0.441     -0.149     -0.339     0.007
H18   0.778   0.556   -1.972  -0.026  -0.011  0.001   -0.121     0.109      0.117      -0.001
H19   -2.354  2.694   -0.888  -0.039  -0.008  -0.013  0.737      -0.958     0.245      0.012
H20   -2.197  -1.120  -0.811  -0.002  0.002   0.019   -0.166     -0.003     -0.099     0.001
H21   -2.052  -0.709  0.844   0.012   0.014   -0.031  0.293      -0.151     0.810      0.012
H22   -3.666  -1.239  0.222   -0.032  0.005   0.003   0.306      -0.016     0.118      0.005

Sum of the work: 0.495 eV. Energy above the relaxed shape: 0.484 eV

**O=C(/C=C\c1ccc(Cl)cc1)Cc1cccs1**

atom  x (Å)   y (Å)   z (Å)   dx (Å)  dy (Å)  dz (Å)  Fx (eV/Å)  Fy (eV/Å)  Fz (eV/Å)  work (eV)
O1    -0.476  -2.596  -1.814  -0.065  0.125   0.038   8.340      -16.022    -4.768     1.363
C2    -0.948  -1.678  -1.539  0.000   0.000   0.000   -7.485     14.623     4.289      0.000
C3    -2.257  -1.692  -0.826  0.000   0.000   0.000   -0.713     0.593      0.527      0.000
C4    -2.578  -0.928  0.228   0.000   0.000   0.000   -0.077     -0.128     -0.039     0.000
C5    -1.645  -0.038  0.938   0.000   0.000   0.000   -0.016     0.003      -0.025     0.000
C6    -2.037  1.249   1.322   0.000   0.000   0.000   0.008      0.018      0.008      0.000
C7    -1.153  2.096   1.974   0.000   0.000   0.000   0.007      -0.024     -0.011     0.000
C8    0.129   1.643   2.265   0.000   0.000   0.000   -0.020     0.016      0.009      0.000
Cl9   1.240   2.702   3.063   0.000   0.000   0.000   0.008      0.008      0.004      0.000
C10   0.532   0.361   1.928   0.000   0.000   0.000   0.011      -0.022     -0.013     0.000
C11   -0.359  -0.473  1.265   0.000   0.000   0.000   -0.025     0.027      0.020      0.000
C12   -0.376  -0.338  -1.984  0.000   0.000   0.000   -0.044     0.850      -0.001     0.000
C13   1.035   -0.095  -1.534  0.000   0.000   0.000   -0.078     0.009      -0.016     0.000
C14   2.043   -0.985  -1.286  0.000   0.000   0.000   -0.031     -0.054     -0.013     0.000
C15   3.231   -0.354  -0.822  0.000   0.000   0.000   0.019      0.001      0.016      0.000
C16   3.105   1.003   -0.732  0.000   0.000   0.000   -0.019     -0.009     -0.013     0.000
S17   1.544   1.515   -1.212  0.000   0.000   0.000   0.015      -0.024     0.006      0.000
H18   -2.969  -2.415  -1.204  0.000   0.000   0.000   -0.019     -0.001     -0.030     0.000
H19   -3.583  -0.997  0.628   0.000   0.000   0.000   0.000      -0.002     0.049      0.000
H20   -3.037  1.595   1.093   0.000   0.000   0.000   0.014      -0.007     0.003      0.000
H21   -1.446  3.097   2.253   0.000   0.000   0.000   -0.004     0.017      0.005      0.000
H22   1.531   0.026   2.164   0.000   0.000   0.000   0.002      0.004      0.000      0.000
H23   -0.055  -1.479  1.012   0.000   0.000   0.000   0.007      -0.005     0.005      0.000
H24   -0.422  -0.357  -3.077  0.000   0.000   0.000   -0.013     -0.011     0.006      0.000
H25   -1.018  0.473   -1.646  0.000   0.000   0.000   0.042      0.086      -0.041     0.000
H26   1.928   -2.050  -1.428  0.000   0.000   0.000   0.039      0.045      0.010      0.000
H27   4.136   -0.883  -0.571  0.000   0.000   0.000   0.010      -0.002     0.003      0.000
H28   3.840   1.724   -0.419  0.000   0.000   0.000   0.021      0.008      0.008      0.000

Sum of the work: 1.363 eV. Energy above the relaxed shape: 1.155 eV

**C[Si](C)(C)COC(=O)/C=C\c1cccs1**

atom  x (Å)   y (Å)   z (Å)   dx (Å)  dy (Å)  dz (Å)  Fx (eV/Å)  Fy (eV/Å)  Fz (eV/Å)  work (eV)
C1    0.893   -4.269  0.484   0.111   -0.086  0.077   -2.925     1.222      -2.719     0.320
Si2   0.256   -2.559  -0.317  0.257   0.153   0.120   -4.039     -4.718     -2.778     1.047
C3    1.359   -1.418  -1.084  0.064   0.102   -0.041  2.642      -7.325     6.467      0.422
C4    -1.160  -3.244  -1.934  -0.081  0.019   -0.077  0.690      -0.646     1.827      0.104
C5    -0.934  -1.757  0.766   0.171   0.107   -0.080  -5.312     -3.490     4.979      0.840
O6    -1.858  -0.751  0.362   -0.165  -0.099  0.051   5.039      2.827      0.733      0.537
C7    -0.945  0.510   0.540   0.065   0.026   0.000   -4.355     -3.053     -0.313     0.181
O8    0.043   0.647   1.143   0.025   0.126   -0.035  3.151      -1.478     1.519      0.080
C9    -1.708  1.460   0.010   0.004   -0.147  0.106   -5.503     8.201      -5.971     0.930
C10   -1.300  2.915   -0.209  0.036   0.015   -0.031  -10.669    -10.616    -3.618     0.216
C11   -0.366  3.495   0.307   -0.186  -0.139  0.012   14.572     7.316      6.547      1.824
C12   0.970   3.298   0.994   0.035   -0.001  -0.041  -3.080     -3.230     -0.547     0.041
C13   1.715   4.499   1.188   -0.088  0.102   -0.057  8.570      -16.606    8.450      1.465
C14   1.369   5.531   0.746   0.019   -0.023  0.077   -6.357     12.671     -6.049     0.439
S15   -0.222  5.170   0.015   -0.087  -0.144  0.142   -0.867     3.618      -1.300     0.315
H16   1.441   -3.890  1.286   0.023   -0.020  0.051   1.165      -0.634     1.588      -0.060
H17   1.357   -4.836  -0.326  -0.043  -0.091  -0.032  0.714      0.286      0.470      0.036
H18   -0.066  -4.846  0.658   -0.093  0.020   -0.144  1.140      0.902      0.563      0.085
H19   0.944   -0.703  -1.392  0.106   -0.046  0.137   -5.862     9.990      -5.444     0.913
H20   1.987   -1.947  -1.600  0.040   0.057   0.172   3.660      -2.210     -3.478     0.289
H21   1.798   -1.086  -0.214  -0.109  0.064   0.008   1.886      0.973      1.955      0.064
H22   -0.422  -3.856  -2.618  0.067   -0.093  0.008   -1.918     1.503      0.687      0.131
H23   -2.069  -3.942  -1.560  -0.216  0.016   -0.035  2.356      1.429      -0.642     0.232
H24   -1.656  -2.276  -2.274  -0.082  0.131   0.045   1.014      -1.395     -0.276     0.139
H25   -2.045  -2.540  1.027   -0.090  -0.045  -0.079  3.834      0.764      -0.680     0.163
H26   -0.547  -1.693  1.887   0.011   -0.069  0.130   -0.750     0.592      -2.031     0.157
H27   -2.847  1.295   -0.616  -0.201  -0.039  -0.051  3.849      -0.123     2.230      0.441
H28   -1.987  3.512   -0.797  0.052   -0.014  -0.079  -0.305     -0.333     -0.026     0.005
H29   1.169   2.190   1.255   0.068   -0.112  -0.148  0.389      2.531      -0.110     0.120
H30   2.716   4.111   1.878   -0.010  -0.222  0.079   -2.416     2.011      -2.034     0.291
H31   1.731   6.575   0.760   -0.082  0.049   0.081   -0.308     -0.980     0.001      0.011

Sum of the work: 11.778 eV. Energy above the relaxed shape: 11.966 eV

**N#C[C@@H](F)COC(F)(F)F**

atom  x (Å)   y (Å)   z (Å)   dx (Å)  dy (Å)  dz (Å)  Fx (eV/Å)  Fy (eV/Å)  Fz (eV/Å)  work (eV)
N1    -0.994  -1.465  -3.170  0.057   0.050   -0.012  -0.317     0.114      -0.231     0.005
C2    -0.526  -1.316  -2.126  -0.040  0.085   0.030   1.609      -0.399     2.025      0.019
C3    0.329   -1.256  -0.776  0.133   -0.028  0.088   1.301      10.728     -11.972    0.590
F4    1.592   -1.285  -1.092  0.039   -0.007  -0.035  2.127      -0.088     -0.094     -0.043
C5    -0.105  -0.042  -0.148  0.083   -0.141  0.106   -0.401     4.039      -1.394     0.375
O6    0.647   0.241   1.070   0.318   0.162   -0.004  -3.880     -9.907     -3.352     1.413
C7    0.043   1.088   1.736   -0.173  -0.153  -0.005  8.374      9.572      2.297      1.462
F8    0.804   2.156   0.999   -0.086  -0.074  -0.152  -1.135     3.343      -0.440     0.041
F9    0.876   1.167   2.821   0.181   0.101   -0.132  -2.566     -0.654     1.923      0.392
F10   -1.058  1.729   1.892   -0.003  0.087   0.057   -2.050     -2.616     0.219      0.104
H11   0.049   -1.864  -0.268  0.131   0.179   -0.073  -4.928     -14.309    10.158     1.974
H12   0.308   0.684   -0.834  0.054   -0.226  -0.004  -0.262     0.954      -0.066     0.115
H13   -1.258  0.156   -0.198  0.015   -0.043  0.040   2.127      -0.777     0.927      -0.051

Sum of the work: 6.397 eV. Energy above the relaxed shape: 6.186 eV